# Calculated conformers (gas phase, atoms numbered as in the SMILES, hydrogens last, ±0.4 kJ/mol)

## C=C/N=C/C=C\C(C)C

| conformer | shape | energy above the lowest (kJ/mol) |
| --- | --- | --- |
| 1 | C1-C2-N3-C4 -180°; N3-C4-C5-C6 180°; C5-C6-C7-C8 -119° | 0.00 |
| 2 | C1-C2-N3-C4 180°; N3-C4-C5-C6 16°; C5-C6-C7-C8 146° | 7.92 |
| 3 | C1-C2-N3-C4 180°; N3-C4-C5-C6 180°; C5-C6-C7-C8 64° | 13.00 |

## C=C/N=C\C=C\C(C)C

| conformer | shape | energy above the lowest (kJ/mol) |
| --- | --- | --- |
| 1 | C1-C2-N3-C4 179°; N3-C4-C5-C6 180°; C5-C6-C7-C8 119° | 0.00 |
| 2 | C1-C2-N3-C4 180°; N3-C4-C5-C6 179°; C5-C6-C7-C8 1° | 0.57 |
| 3 | C1-C2-N3-C4 65°; N3-C4-C5-C6 -179°; C5-C6-C7-C8 118° | 3.18 |
| 4 | C1-C2-N3-C4 -159°; N3-C4-C5-C6 37°; C5-C6-C7-C8 120° | 12.75 |